## Reaction energies, calculated (isolated molecules, 298.15 K, ±0.019 to 0.04 eV)

reaction	type	reaction enthalpy (eV)	ΔG (eV)	log10 K
C#Cc1nc(CC)no1 + chlorine, ClCl → C#Cc1nc(C(C)Cl)no1 + hydrogen chloride, Cl	chlorination of a saturated carbon	-1.170	-1.136	19.2
C#Cc1nc(CC)no1 + methane, C → acetylene, C#C + CCc1noc(C)n1	exchange of groups with methane	-0.012	-0.039	0.7
COC1=CC1 + hydrogen bromide, Br → COC1(Br)CC1	addition of hydrogen bromide to the C=C bond	-1.748	-1.249	21.1
COC1=CC1 + chlorine, ClCl → COC1=CC1Cl + hydrogen chloride, Cl	chlorination of a saturated carbon	-1.474	-1.460	24.7
C#CNC(=S)Nc1ccc(C#N)cc1 + nitric acid, O[N+](=O)[O-] → C#CNC(=S)Nc1ccc(C#N)c([N+](=O)[O-])c1 + water, O	nitration of the aromatic ring with nitric acid	-1.009	-0.934	15.8
C#CNC(=S)Nc1ccc(C#N)cc1 + methane, C → C#CNC(=S)Nc1ccc(C)cc1 + hydrogen cyanide, C#N	exchange of groups with methane	0.387	0.333	-5.6
C[N+]([O-])=CCC#N + chlorine, ClCl → C[N+]([O-])=CC(Cl)C#N + hydrogen chloride, Cl	chlorination of a saturated carbon	-1.001	-0.981	16.6
C[N+]([O-])=CCC#N + methane, C → acetonitrile, CC#N + CC=[N+](C)[O-]	exchange of groups with methane	-0.091	-0.144	2.4